Distorted molecules, calculated positions (Å) and forces (eV/Å, ±0.009). Atoms in the order of the SMILES, hydrogens last

**Cc1ccc(CCC(Br)Br)cc1**

Energy above the relaxed shape: 0.26 eV

atom x y z Fx Fy Fz
C1 -1.16 1.41 -3.32 -0.02 0.03 0.00
C2 -0.60 1.07 -1.97 0.03 0.00 0.01
C3 0.70 0.58 -1.84 0.00 -0.01 0.00
C4 1.23 0.29 -0.59 0.00 -0.01 0.00
C5 0.48 0.47 0.57 -0.04 -0.01 -0.02
C6 1.04 0.08 1.92 -0.11 0.00 0.01
C7 1.13 -1.43 2.10 0.95 0.12 0.73
C8 -0.15 -2.16 2.02 -2.36 0.68 -3.79
Br9 0.05 -4.06 1.95 0.18 -0.41 0.26
Br10 -1.46 -1.61 3.30 -0.08 0.05 0.50
C11 -0.82 0.95 0.44 0.03 -0.01 0.03
C12 -1.35 1.25 -0.81 -0.01 0.00 -0.03
H13 -0.76 0.75 -4.09 0.00 -0.01 -0.01
H14 -0.91 2.43 -3.60 0.00 -0.01 0.01
H15 -2.25 1.32 -3.33 0.01 0.00 0.00
H16 1.31 0.43 -2.72 -0.01 0.01 0.01
H17 2.25 -0.09 -0.51 0.00 0.01 0.00
H18 0.42 0.51 2.71 0.01 0.00 -0.02
H19 2.04 0.50 2.03 -0.01 -0.03 -0.01
H20 1.55 -1.68 3.07 0.39 0.19 0.07
H21 1.80 -1.85 1.34 -0.08 -0.04 0.02
H22 -0.68 -1.91 0.98 1.12 -0.53 2.22
H23 -1.43 1.09 1.33 0.00 -0.01 -0.01
H24 -2.36 1.62 -0.89 -0.01 0.00 0.00

**CC[C@H]1N[C@H]1NC(C)=O**

Energy above the relaxed shape: 0.51 eV

atom x y z Fx Fy Fz
C1 2.12 -1.04 -0.12 -1.92 -0.84 -0.59
C2 1.76 0.18 0.71 -1.39 -0.53 -0.84
C3 0.60 -0.14 1.63 0.13 1.13 -0.60
N4 -0.20 1.02 2.12 0.88 0.48 -0.64
C5 -0.82 0.08 1.24 -0.13 -0.50 -1.06
N6 -1.16 0.62 -0.07 0.81 0.26 3.04
C7 -1.47 -0.16 -1.08 -0.44 -2.94 -1.99
C8 -1.75 0.51 -2.39 -4.17 2.37 2.78
O9 -1.51 -1.40 -1.00 0.15 1.30 0.35
H10 1.25 -1.39 -0.74 0.59 0.41 0.82
H11 2.39 -1.89 0.51 0.28 0.10 -0.04
H12 2.86 -0.84 -0.85 1.05 0.19 -0.29
H13 1.47 1.00 0.04 -0.01 -0.10 0.20
H14 2.60 0.50 1.26 0.95 0.47 0.85
H15 0.80 -0.91 2.35 -0.10 -0.45 0.30
H16 -0.47 0.87 3.06 -0.46 -0.06 0.96
H17 -1.56 -0.60 1.64 -0.20 -0.18 -0.05
H18 -1.10 1.61 -0.12 -0.02 0.61 -0.34
H19 -2.79 0.20 -2.72 0.98 0.24 0.41
H20 -1.13 0.22 -3.11 2.81 -1.07 -2.79
H21 -1.79 1.62 -2.25 0.21 -0.91 -0.49

**O=C(O)C[C@H](CO)B(O)O**

Energy above the relaxed shape: 0.35 eV

atom x y z Fx Fy Fz
O1 0.01 2.44 1.16 0.07 -0.22 2.44
C2 0.15 2.24 0.01 -0.91 0.67 -2.12
O3 0.42 3.27 -0.82 0.10 -2.20 -2.06
C4 -0.15 0.99 -0.76 1.41 -0.39 1.07
C5 -0.28 -0.22 0.17 -0.80 0.02 -0.14
C6 1.04 -0.59 0.85 -0.90 0.96 -0.49
O7 0.80 -1.66 1.73 -0.55 -0.30 -0.11
B8 -0.95 -1.43 -0.62 -0.37 -0.48 0.37
O9 -1.78 -1.18 -1.70 1.99 2.86 1.74
O10 -0.82 -2.72 -0.19 0.18 0.30 -0.19
H11 0.55 4.02 -0.30 0.31 2.19 1.57
H12 -1.03 1.12 -1.34 -0.76 0.27 -0.41
H13 0.67 0.86 -1.47 -0.04 -0.15 -0.08
H14 -1.02 0.03 0.99 0.67 -0.12 -0.63
H15 1.76 -0.84 0.08 0.41 -0.25 -0.22
H16 1.39 0.28 1.39 0.21 0.09 0.17
H17 1.61 -1.84 2.17 0.77 -0.37 0.63
H18 -2.14 -1.96 -1.99 -1.49 -3.02 -1.26
H19 -0.22 -2.79 0.58 -0.30 0.17 -0.28

**C=C/C=C(\OC)C(=O)F**

Energy above the relaxed shape: 6.07 eV

atom x y z Fx Fy Fz
C1 -2.44 -1.37 0.91 -10.14 -6.84 7.63
C2 -1.49 -1.25 0.24 12.50 7.82 -7.73
C3 -0.90 0.32 0.50 0.99 -0.30 -2.16
C4 0.12 0.73 -0.43 -4.60 4.98 9.36
O5 0.76 0.01 -1.18 0.16 -2.93 -6.02
C6 2.11 -0.19 -1.13 -2.12 -4.89 0.67
C7 0.64 2.11 -0.05 3.53 2.23 -3.63
O8 1.53 2.66 -0.84 -4.86 -2.01 5.23
F9 0.07 2.70 1.18 1.80 -0.79 -3.18
H10 -2.89 -1.04 1.80 -0.09 1.96 0.44
H11 -2.62 -2.43 0.95 -1.63 -0.91 -0.38
H12 -1.00 -1.84 -0.63 -1.02 0.93 2.03
H13 -1.29 1.19 1.31 0.73 -3.16 -2.56
H14 2.34 -0.90 -1.86 0.74 0.08 -1.95
H15 2.66 0.58 -0.92 3.29 4.85 0.14
H16 2.18 -0.83 -0.31 0.72 -1.02 2.12

**CN(C)CC(=O)O/N=C/Oc1ccccc1**

Energy above the relaxed shape: 4.21 eV

atom x y z Fx Fy Fz
C1 2.76 2.46 2.54 -2.23 5.07 -3.89
N2 3.12 2.59 1.03 -0.19 -4.83 0.70
C3 2.41 3.56 0.17 2.85 -2.17 1.02
C4 2.94 1.17 0.52 0.15 2.14 -1.36
C5 1.46 0.65 0.48 6.49 -2.06 -0.68
O6 0.52 1.27 0.64 -4.47 2.34 0.63
O7 1.58 -0.69 0.17 -1.66 0.44 -0.55
N8 0.24 -1.12 -0.31 0.56 -2.97 2.53
C9 0.11 -2.32 0.29 -3.35 4.67 -5.50
O10 -0.91 -3.11 -0.07 -0.69 -0.18 -0.35
C11 -2.05 -2.53 -0.77 2.71 3.30 6.96
C12 -2.56 -3.20 -1.74 -2.37 -1.95 -4.64
C13 -3.76 -2.78 -2.41 1.61 -2.08 -0.77
C14 -4.33 -1.73 -1.86 -5.14 2.38 -0.59
C15 -3.86 -1.10 -0.73 1.31 3.88 3.20
C16 -2.65 -1.39 -0.07 -5.12 -7.47 -11.02
H17 1.60 2.52 2.51 1.63 -0.86 0.98
H18 3.24 1.61 3.00 0.19 0.22 0.26
H19 3.06 3.56 2.68 -0.06 -1.78 1.86
H20 2.89 3.40 -0.78 -0.44 -0.03 -0.60
H21 1.38 3.48 0.19 -2.07 0.21 -0.09
H22 2.87 4.40 0.55 -0.09 2.76 0.51
H23 3.34 1.28 -0.53 -0.63 -0.86 0.82
H24 3.58 0.48 1.07 -0.07 0.04 -0.03
H25 0.89 -2.77 0.68 3.31 -2.16 2.60
H26 -2.05 -4.04 -2.12 0.69 -0.97 -0.21
H27 -4.16 -3.29 -3.33 0.63 0.50 1.31
H28 -5.39 -1.35 -2.23 2.40 -0.70 0.50
H29 -4.29 -0.10 -0.31 0.01 -2.09 -1.09
H30 -2.29 -0.90 0.60 4.05 5.20 7.50

**NCC(=O)C[C@H](O)CF**

Energy above the relaxed shape: 9.44 eV

atom x y z Fx Fy Fz
N1 2.74 1.71 -1.46 5.73 -6.10 2.93
C2 1.82 0.69 -1.62 -2.70 -1.55 4.55
C3 0.76 0.69 -0.12 -2.79 -10.18 -14.72
O4 0.98 1.18 0.81 3.87 8.48 13.12
C5 -0.34 -0.46 -0.17 0.92 0.48 -3.03
C6 -1.39 -0.35 1.11 9.63 10.49 -4.49
O7 -0.55 -0.40 2.27 -11.75 -12.10 0.46
C8 -2.14 -1.31 0.73 -14.33 -2.07 1.61
F9 -3.06 -1.03 -0.49 2.94 -0.76 2.92
H10 3.17 1.34 -0.39 -0.59 1.49 -3.83
H11 2.55 2.56 -1.13 -2.51 4.72 0.95
H12 1.04 0.80 -2.27 -1.23 0.42 -2.32
H13 2.16 -0.40 -1.55 0.11 1.88 -0.44
H14 -0.87 -0.37 -1.35 1.19 -0.41 3.65
H15 0.22 -1.49 -0.15 -1.04 1.94 0.06
H16 -1.94 0.68 0.65 1.21 -1.98 2.52
H17 -0.06 0.23 2.20 9.31 11.79 -1.13
H18 -1.91 -2.25 0.88 1.34 -4.74 -0.47
H19 -2.96 -1.07 1.73 0.69 -1.81 -2.34

**C#C/C(=C/Oc1ccccc1)C1CC1**

Energy above the relaxed shape: 5.26 eV

atom x y z Fx Fy Fz
C1 -0.48 -3.63 -2.24 -0.69 13.08 12.54
C2 -0.49 -2.54 -1.47 0.01 -8.40 -5.50
C3 -0.59 -1.63 -0.43 -1.47 -3.12 2.51
C4 -0.37 -0.43 -0.73 2.69 9.28 -3.49
O5 -0.49 0.74 0.11 -2.41 -4.50 1.08
C6 0.19 1.84 0.05 6.73 -3.13 -5.32
C7 1.59 1.81 -0.69 -2.81 -3.89 1.35
C8 2.28 2.96 -0.79 -0.97 -2.23 0.00
C9 1.73 4.10 -0.32 -0.25 6.15 1.84
C10 0.50 4.31 0.29 2.86 -11.81 -3.34
C11 -0.28 2.97 0.40 0.00 8.27 2.08
C12 -0.97 -1.99 0.95 -1.51 -4.02 -1.82
C13 -0.64 -3.34 1.48 0.50 -0.38 1.22
C14 -2.13 -3.00 1.29 5.01 -1.51 -6.16
H15 -0.42 -4.18 -2.96 0.68 -6.16 -7.89
H16 -0.03 -0.04 -1.77 -0.74 -1.18 1.84
H17 1.98 0.70 -1.01 -0.90 3.14 0.77
H18 3.21 2.89 -1.23 1.95 0.38 -0.80
H19 2.37 5.03 -0.30 -0.53 -1.16 -0.48
H20 0.12 5.14 0.56 -2.69 6.22 2.16
H21 -1.13 3.11 0.99 -1.65 -0.42 0.39
H22 -0.97 -1.25 1.59 0.39 3.71 2.94
H23 -0.07 -3.99 0.78 -1.05 0.33 0.67
H24 -0.31 -3.39 2.53 0.07 0.08 -0.64
H25 -2.38 -3.55 0.35 -0.75 0.64 0.93
H26 -2.79 -2.91 2.01 -2.48 0.63 3.13

**COC(=O)C[C@H](NC(C)=O)C(=O)O**

Energy above the relaxed shape: 2.14 eV

atom x y z Fx Fy Fz
C1 2.93 2.46 -0.16 2.30 3.47 -1.31
O2 3.00 1.14 -0.21 -6.00 -5.14 3.44
C3 1.54 0.77 0.64 0.89 0.32 -0.49
O4 0.78 1.61 1.08 2.21 -0.98 -1.25
C5 1.30 -0.71 0.76 0.48 0.04 -0.21
C6 0.11 -1.17 -0.08 -0.09 0.06 -0.16
N7 -1.06 -0.36 0.23 0.13 0.03 0.10
C8 -2.11 -0.28 -0.62 -0.12 0.02 -0.12
C9 -3.13 0.78 -0.34 -0.01 0.01 -0.01
O10 -2.24 -1.06 -1.57 0.03 0.02 0.06
C11 -0.14 -2.67 0.19 -0.01 -0.08 0.01
O12 0.52 -3.30 0.97 0.01 0.04 0.01
O13 -1.12 -3.21 -0.53 0.06 0.05 0.04
H14 3.86 2.52 -0.72 0.51 2.25 -0.28
H15 3.03 2.92 0.81 -0.03 -0.07 0.26
H16 2.12 2.94 -0.71 -0.26 -0.08 -0.11
H17 1.09 -0.94 1.81 0.02 0.06 0.03
H18 2.18 -1.27 0.46 0.00 0.05 0.00
H19 0.33 -1.06 -1.15 0.01 0.00 0.03
H20 -0.92 0.40 0.88 -0.12 -0.09 -0.03
H21 -3.24 1.40 -1.23 0.00 -0.01 0.01
H22 -2.86 1.41 0.51 -0.01 0.00 0.00
H23 -4.09 0.30 -0.14 0.02 0.01 0.00
H24 -1.55 -2.52 -1.08 -0.01 0.00 -0.03